## Heats of reaction (calculated, isolated molecules, 298.15 K, from a machine-learned potential, ±3 kJ/mol)

reaction: type | heat of reaction (kJ/mol) | ΔG (kJ/mol)
CC(=O)CCN(C=O)COc1ccccc1 + OO (hydrogen peroxide) → CC(=O)CCN(COc1ccccc1)C(=O)O + O (water): oxidation of the C(=O)-H group with hydrogen peroxide | -338 | -332
CC(=O)CCN(C=O)COc1ccccc1 + NO (hydroxylamine) → CC(CCN(C=O)COc1ccccc1)=NO + O (water): oxime formation | -40 | -28
CC(=O)CCN(C=O)COc1ccccc1 + O[N+](=O)[O-] (nitric acid) → CC(=O)CCN(C=O)COc1cccc([N+](=O)[O-])c1 + O (water): nitration of the aromatic ring with nitric acid | -128 | -121
CC(=O)CCN(C=O)COc1ccccc1 + C (methane) → CC=O (acetaldehyde) + CCCN(C=O)COc1ccccc1: exchange of groups with methane | 41 | 35
CC(=O)CCN(C=O)COc1ccccc1 + ClCl (chlorine) → CC(=O)C(Cl)CN(C=O)COc1ccccc1 + Cl (hydrogen chloride): chlorination of a saturated carbon | -116 | -110
CC(=O)CCN(C=O)COc1ccccc1 + O (water) → CC(O)(O)CCN(C=O)COc1ccccc1: hydration of the carbonyl group | -24 | 33
CC(=O)CCN(C=O)COc1ccccc1 + CN (methylamine) → CN=C(C)CCN(C=O)COc1ccccc1 + O (water): imine formation with methylamine | 1 | 8
CC(=O)CCN(C=O)COc1ccccc1 + C#N (hydrogen cyanide) → CC(O)(C#N)CCN(C=O)COc1ccccc1: addition of hydrogen cyanide to the carbonyl group | -43 | 10
CC(=O)CN(C)C=O + OO (hydrogen peroxide) → CC(=O)CN(C)C(=O)O + O (water): oxidation of the C(=O)-H group with hydrogen peroxide | -344 | -338
CC(=O)CN(C)C=O + CO (methanol) → COC(C)(O)CN(C)C=O: addition of methanol to the carbonyl group | -51 | 10
CC(=O)CN(C)C=O + C (methane) → CC (ethane) + CN(C=O)CC=O: exchange of groups with methane | 44 | 43
CC(=O)CN(C)C=O + O (water) → CN(C=O)CC(C)(O)O: hydration of the carbonyl group | -36 | 18
CC(=O)CN(C)C=O + C (methane) → CC=O (acetaldehyde) + CCN(C)C=O: exchange of groups with methane | 37 | 29
CC(=O)CN(C)C=O + ClCl (chlorine) → CC(=O)C(Cl)N(C)C=O + Cl (hydrogen chloride): chlorination of a saturated carbon | -117 | -113
CC(=O)CN(C)C=O + O (water) → CNCC(C)=O + O=CO (formic acid): hydrolysis of the C(=O)-N bond | 36 | 31
CC(=O)CN(C)C=O + CN (methylamine) → CN=C(C)CN(C)C=O + O (water): imine formation with methylamine | -5 | 0
CC(=O)CN(C=O)CNC(C)=O + CN (methylamine) → CN=C(C)CN(C=O)CNC(C)=O + O (water): imine formation with methylamine | 5 | 7
CC(=O)CN(C=O)CNC(C)=O + NO (hydroxylamine) → CC(=O)NCN(C=O)CC(C)=NO + O (water): oxime formation | -37 | -31
CC(=O)CN(C=O)CNC(C)=O + OO (hydrogen peroxide) → CC(=O)CN(CNC(C)=O)C(=O)O + O (water): oxidation of the C(=O)-H group with hydrogen peroxide | -348 | -342
CC(=O)CN(C=O)CNC(C)=O + CO (methanol) → COC(C)(O)CN(C=O)CNC(C)=O: addition of methanol to the carbonyl group | -35 | 18
CC(=O)CN(C=O)CNC(C)=O + O (water) → CC(=O)CNCNC(C)=O + O=CO (formic acid): hydrolysis of the C(=O)-N bond | 35 | 28
CC(=O)CN(C=O)CNC(C)=O + O (water) → CC(=O)CN(C=O)CN + CC(=O)O (acetic acid): hydrolysis of the C(=O)-N bond | 36 | 24
CC(=O)CN(C=O)CNC(C)=O + C#N (hydrogen cyanide) → CC(=O)NCN(C=O)CC(C)(O)C#N: addition of hydrogen cyanide to the carbonyl group | -38 | 10
CC(=O)CN(C=O)CNC(C)=O + O (water) → CC(=O)NCN(C=O)CC(C)(O)O: hydration of the carbonyl group | -17 | 31
CC(=O)CN(C=O)CS(C)=O + NO (hydroxylamine) → CC(CN(C=O)CS(C)=O)=NO + O (water): oxime formation | -40 | -34
CC(=O)CN(C=O)CS(C)=O + C (methane) → CC=O (acetaldehyde) + CCN(C=O)CS(C)=O: exchange of groups with methane | 37 | 29
CC(=O)CN(C=O)CS(C)=O + ClCl (chlorine) → CC(=O)CN(C=O)C(Cl)S(C)=O + Cl (hydrogen chloride): chlorination of a saturated carbon | -108 | -105
CC(=O)CN(C=O)CS(C)=O + [H][H] (hydrogen) → CC(O)CN(C=O)CS(C)=O: hydrogenation of the C=O bond | -66 | -24
CC(=O)CN(C=O)CS(C)=O + O (water) → CC(=O)CNCS(C)=O + O=CO (formic acid): hydrolysis of the C(=O)-N bond | 25 | 23
CC(=O)CN(C=O)CS(C)=O + CO (methanol) → COC(C)(O)CN(C=O)CS(C)=O: addition of methanol to the carbonyl group | -40 | 18
CC(=O)CN(C=O)CS(C)=O + OO (hydrogen peroxide) → CC(=O)CN(CS(C)=O)C(=O)O + O (water): oxidation of the C(=O)-H group with hydrogen peroxide | -343 | -338
CC(=O)CN(C=O)CS(C)=O + C#N (hydrogen cyanide) → CS(=O)CN(C=O)CC(C)(O)C#N: addition of hydrogen cyanide to the carbonyl group | -48 | 6
CC(=O)NCN(C=O)CC(C)(C)C + C (methane) → CC (ethane) + CC(=O)NCN(C=O)CC(C)C: exchange of groups with methane | 19 | 12
CC(=O)NCN(C=O)CC(C)(C)C + OO (hydrogen peroxide) → CC(=O)NCN(CC(C)(C)C)C(=O)O + O (water): oxidation of the C(=O)-H group with hydrogen peroxide | -340 | -334
CC(=O)NCN(C=O)CC(C)(C)C + O (water) → CC(=O)NCNCC(C)(C)C + O=CO (formic acid): hydrolysis of the C(=O)-N bond | 40 | 32
CC(=O)NCN(C=O)CC(C)(C)C + ClCl (chlorine) → CC(=O)NCN(C=O)CC(C)(C)CCl + Cl (hydrogen chloride): chlorination of a saturated carbon | -118 | -112
CC(=O)NCN(C=O)CC(C)(C)C + C (methane) → CC(C)C (isobutane) + CCN(C=O)CNC(C)=O: exchange of groups with methane | 23 | 13
CC(=O)NCN(C=O)CC(C)(C)C + O (water) → CC(=O)O (acetic acid) + CC(C)(C)CN(C=O)CN: hydrolysis of the C(=O)-N bond | 30 | 23
CC(=O)NCN(C=O)CC(C)(C)C + ClCl (chlorine) → CC(C)(C)CN(C=O)CNC(=O)CCl + Cl (hydrogen chloride): chlorination of a saturated carbon | -104 | -98
CC(=O)NCN(C=O)CCC#N + C (methane) → C#N (hydrogen cyanide) + CCCN(C=O)CNC(C)=O: exchange of groups with methane | 40 | 36
CC(=O)NCN(C=O)CCC#N + C (methane) → CC (ethane) + N#CCCN(C=O)CNC=O: exchange of groups with methane | 40 | 38
CC(=O)NCN(C=O)CCC#N + O (water) → CC(=O)NCNCCC#N + O=CO (formic acid): hydrolysis of the C(=O)-N bond | 38 | 30
CC(=O)NCN(C=O)CCC#N + OO (hydrogen peroxide) → CC(=O)NCN(CCC#N)C(=O)O + O (water): oxidation of the C(=O)-H group with hydrogen peroxide | -342 | -339
CC(=O)NCN(C=O)CCC#N + O (water) → CC(=O)NCN(C=O)CCC(N)=O: addition of water to the C≡N bond | -77 | -30
CC(=O)NCN(C=O)CCC#N + O (water) → CC(=O)O (acetic acid) + N#CCCN(C=O)CN: hydrolysis of the C(=O)-N bond | 28 | 19
CC(=O)NCN(C=O)CCC#N + ClCl (chlorine) → CC(=O)NCN(C=O)C(Cl)CC#N + Cl (hydrogen chloride): chlorination of a saturated carbon | -116 | -114
CC(=O)NCN(C=O)CCC#N + ClCl (chlorine) → CC(=O)NC(Cl)N(C=O)CCC#N + Cl (hydrogen chloride): chlorination of a saturated carbon | -111 | -108